**Calculated conformers (gas phase, atoms numbered as in the SMILES, hydrogens last, machine-learned potential, ±0.1 kcal/mol)**

C[C@H]1CCC[C@@H](N)[C@H]([C@@H](O)c2nnno2)S1

| conformer | shape | relative energy (kcal/mol) |
| --- | --- | --- |
| 1 | C5-C6-N7-H28 -69°; C6-C8-C9-O10 168°; C8-C9-O10-H32 53°; C8-C9-C11-N12 80° | 0.00 |
| 2 | C5-C6-N7-H28 -79°; C6-C8-C9-O10 67°; C8-C9-O10-H32 -54°; C8-C9-C11-N12 126°; hydrogen bond O10-H···N7 1.84 Å | 0.90 |
| 3 | C5-C6-N7-H28 -63°; C6-C8-C9-O10 56°; C8-C9-O10-H32 -20°; C8-C9-C11-N12 125°; hydrogen bond O10-H···N7 1.83 Å | 1.71 |
| 4 | C5-C6-N7-H28 -66°; C6-C8-C9-O10 -43°; C8-C9-O10-H32 56°; C8-C9-C11-N12 -9°; hydrogen bond O10-H···N7 1.90 Å | 2.73 |
| 5 | C5-C6-N7-H28 -68°; C6-C8-C9-O10 -62°; C8-C9-O10-H32 123°; C8-C9-C11-N12 -120°; hydrogen bond O10-H···N12 2.15 Å | 2.79 |

O=Cc1ccc(C2CC2)[nH]1

| conformer | shape | relative energy (kcal/mol) |
| --- | --- | --- |
| 1 | O1-C2-C3-C4 179°; C5-C6-C7-C8 -33° | 0.00 |
| 2 | O1-C2-C3-C4 180°; C5-C6-C7-C8 -146° | 0.11 |
| 3 | O1-C2-C3-C4 180°; C5-C6-C7-C8 -34° | 0.13 |
| 4 | O1-C2-C3-C4 1°; C5-C6-C7-C8 100° | 3.99 |
| 5 | O1-C2-C3-C4 0°; C5-C6-C7-C8 35° | 4.34 |

19
O=Cc1ccc(C2CC2)[nH]1 conformer 1, 0.00 kcal/mol
O 1.846 2.989 1.755
C 2.416 2.074 1.187
C 1.728 0.925 0.651
C 2.195 -0.190 -0.025
C 1.075 -0.992 -0.326
C -0.048 -0.350 0.170
C -1.469 -0.739 0.145
C -1.996 -1.506 -1.031
C -2.402 -0.075 -0.840
N 0.368 0.805 0.757
H 3.508 2.078 1.050
H 3.226 -0.388 -0.267
H 1.070 -1.938 -0.840
H -1.898 -0.987 1.107
H -2.728 -2.274 -0.839
H -1.301 -1.722 -1.828
H -3.410 0.131 -0.514
H -1.970 0.658 -1.504
H -0.211 1.501 1.193

19
O=Cc1ccc(C2CC2)[nH]1 conformer 2, 0.11 kcal/mol
O -0.802 1.340 3.243
C 0.356 1.365 2.859
C 0.772 0.856 1.578
C 2.012 0.792 0.967
C 1.825 0.188 -0.293
C 0.475 -0.104 -0.423
C -0.236 -0.737 -1.540
C -1.644 -0.319 -1.886
C -1.397 -1.666 -1.278
N -0.143 0.306 0.715
H 1.157 1.787 3.486
H 2.937 1.145 1.391
H 2.576 -0.018 -1.036
H 0.407 -0.994 -2.368
H -2.097 0.444 -1.270
H -1.907 -0.272 -2.931
H -1.491 -2.535 -1.910
H -1.681 -1.820 -0.248
H -1.121 0.241 0.942

19
O=Cc1ccc(C2CC2)[nH]1 conformer 3, 0.13 kcal/mol
O -0.387 2.627 3.082
C 0.251 1.587 3.100
C 0.349 0.700 1.970
C 1.012 -0.503 1.794
C 0.759 -0.934 0.477
C -0.054 0.018 -0.125
C -0.623 0.080 -1.478
C 0.168 -0.472 -2.638
C -1.049 -1.197 -2.159
N -0.288 0.991 0.790
H 0.797 1.267 4.001
H 1.608 -1.002 2.539
H 1.124 -1.833 0.009
H -1.224 0.957 -1.678
H 0.113 0.057 -3.577
H 1.134 -0.893 -2.401
H -1.938 -1.164 -2.770
H -0.908 -2.109 -1.599
H -0.844 1.820 0.662

19
O=Cc1ccc(C2CC2)[nH]1 conformer 4, 3.99 kcal/mol
O -2.255 2.794 -2.584
C -1.545 1.820 -2.446
C -0.933 1.413 -1.198
C -0.990 1.962 0.070
C -0.199 1.155 0.913
C 0.326 0.126 0.146
C 1.220 -0.990 0.502
C 0.637 -2.365 0.736
C 1.160 -1.559 1.889
N -0.129 0.297 -1.125
H -1.318 1.163 -3.308
H -1.544 2.846 0.331
H -0.013 1.299 1.963
H 2.199 -0.966 0.042
H -0.433 -2.465 0.645
H 1.212 -3.217 0.406
H 0.434 -1.134 2.565
H 2.088 -1.864 2.344
H 0.081 -0.316 -1.893

C=C(N)CO/C=C/C

| conformer | shape | relative energy (kcal/mol) |
| --- | --- | --- |
| 1 | C1-C2-N3-H11 147°; C1-C2-C4-O5 -131°; C2-C4-O5-C6 -179°; C4-O5-C6-C7 0° | 0.00 |
| 2 | C1-C2-N3-H11 153°; C1-C2-C4-O5 -143°; C2-C4-O5-C6 75°; C4-O5-C6-C7 -3° | 0.23 |
| 3 | C1-C2-N3-H11 149°; C1-C2-C4-O5 -132°; C2-C4-O5-C6 69°; C4-O5-C6-C7 -166° | 0.94 |
| 4 | C1-C2-N3-H11 -20°; C1-C2-C4-O5 132°; C2-C4-O5-C6 -68°; C4-O5-C6-C7 -172° | 1.01 |
| 5 | C1-C2-N3-H11 147°; C1-C2-C4-O5 -133°; C2-C4-O5-C6 -168°; C4-O5-C6-C7 -155° | 1.74 |

19
C=C(N)CO/C=C/C conformer 1, 0.00 kcal/mol
C -2.977 -1.086 0.694
C -1.862 -1.220 -0.031
N -1.692 -2.127 -1.075
C -0.616 -0.466 0.308
O -0.130 0.138 -0.884
C 1.020 0.850 -0.758
C 1.742 1.052 0.346
C 2.994 1.874 0.329
H -3.007 -0.400 1.525
H -3.862 -1.669 0.481
H -1.088 -1.775 -1.801
H -2.556 -2.481 -1.453
H -0.826 0.297 1.059
H 0.146 -1.150 0.696
H 1.309 1.273 -1.711
H 1.437 0.623 1.290
H 2.915 2.725 1.006
H 3.857 1.288 0.647
H 3.197 2.257 -0.669

19
C=C(N)CO/C=C/C conformer 2, 0.23 kcal/mol
C 0.349 0.385 2.415
C 1.098 0.214 1.320
N 2.022 -0.806 1.137
C 1.106 1.230 0.209
O 1.188 0.640 -1.081
C 0.058 0.051 -1.566
C -1.122 -0.097 -0.963
C -2.276 -0.756 -1.652
H 0.399 -0.298 3.251
H -0.309 1.237 2.494
H 2.166 -1.045 0.169
H 1.872 -1.617 1.713
H 0.229 1.874 0.281
H 2.005 1.838 0.285
H 0.231 -0.307 -2.572
H -1.269 0.243 0.053
H -3.121 -0.074 -1.748
H -2.626 -1.625 -1.093
H -1.998 -1.088 -2.652

19
C=C(N)CO/C=C/C conformer 3, 0.94 kcal/mol
C -0.142 -2.530 -1.103
C -0.554 -1.854 -0.025
N -0.129 -2.088 1.279
C -1.620 -0.802 -0.114
O -1.238 0.396 0.558
C -0.217 1.069 -0.055
C 0.454 2.037 0.562
C 1.535 2.825 -0.106
H -0.567 -2.315 -2.071
H 0.595 -3.317 -1.034
H -0.132 -1.254 1.847
H 0.744 -2.583 1.351
H -1.856 -0.595 -1.159
H -2.521 -1.135 0.398
H -0.007 0.772 -1.078
H 0.195 2.271 1.588
H 1.280 3.884 -0.156
H 2.475 2.747 0.440
H 1.704 2.472 -1.122

19
C=C(N)CO/C=C/C conformer 4, 1.01 kcal/mol
C 0.202 0.804 2.671
C 0.441 -0.269 1.908
N 1.692 -0.838 1.695
C -0.674 -1.040 1.262
O -0.421 -1.283 -0.120
C -0.451 -0.155 -0.894
C -0.392 -0.215 -2.221
C -0.402 1.005 -3.086
H 0.999 1.333 3.175
H -0.810 1.145 2.822
H 2.470 -0.230 1.884
H 1.773 -1.287 0.796
H -0.750 -2.030 1.709
H -1.620 -0.513 1.393
H -0.506 0.785 -0.353
H -0.336 -1.189 -2.692
H -1.264 1.009 -3.755
H 0.490 1.055 -3.711
H -0.441 1.911 -2.482

COC(=O)CC#CCCO

| conformer | shape | relative energy (kcal/mol) |
| --- | --- | --- |
| 1 | C1-O2-C3-O4 0°; O2-C3-C5-C6 -179°; C7-C8-C9-O10 57°; C8-C9-O10-H20 -64°; hydrogen bond O10-H···O4 2.23 Å | 0.00 |
| 2 | C1-O2-C3-O4 0°; O2-C3-C5-C6 -1°; C7-C8-C9-O10 -55°; C8-C9-O10-H20 56° | 0.85 |
| 3 | C1-O2-C3-O4 0°; O2-C3-C5-C6 173°; C7-C8-C9-O10 -61°; C8-C9-O10-H20 52° | 2.26 |
| 4 | C1-O2-C3-O4 0°; O2-C3-C5-C6 178°; C7-C8-C9-O10 60°; C8-C9-O10-H20 -55° | 2.27 |

N[C@H]1c2nnnc(F)c2C[C@H](S)[C@H]1CS(N)(=O)=O

| conformer | shape | relative energy (kcal/mol) |
| --- | --- | --- |
| 1 | H19-N1-C2-C3 38°; C10-C11-S12-H25 -60°; C11-C13-C14-S15 -179°; C13-C14-S15-N16 168°; C14-S15-N16-H29 122°; hydrogen bond N1-H···O17 2.25 Å | 0.00 |
| 2 | H19-N1-C2-C3 39°; C10-C11-S12-H25 56°; C11-C13-C14-S15 180°; C13-C14-S15-N16 166°; C14-S15-N16-H29 122°; hydrogen bond N1-H···O17 2.24 Å | 0.83 |
| 3 | H19-N1-C2-C3 39°; C10-C11-S12-H25 156°; C11-C13-C14-S15 180°; C13-C14-S15-N16 51°; C14-S15-N16-H29 108°; hydrogen bond N1-H···O18 2.28 Å | 1.21 |
| 4 | H19-N1-C2-C3 69°; C10-C11-S12-H25 -47°; C11-C13-C14-S15 -57°; C13-C14-S15-N16 -167°; C14-S15-N16-H29 109° | 2.23 |
| 5 | H19-N1-C2-C3 172°; C10-C11-S12-H25 -47°; C11-C13-C14-S15 -158°; C13-C14-S15-N16 -103°; C14-S15-N16-H29 75°; hydrogen bond N16-H···N1 2.17 Å | 2.30 |

N[C@H]1c2nnnc(F)c2C[C@H](S)[C@@H]1CS(N)(=O)=O

| conformer | shape | relative energy (kcal/mol) |
| --- | --- | --- |
| 1 | H19-N1-C2-C3 -60°; C10-C11-S12-H25 -53°; C11-C13-C14-S15 81°; C13-C14-S15-N16 66°; C14-S15-N16-H29 101° | 0.00 |
| 2 | H19-N1-C2-C3 55°; C10-C11-S12-H25 82°; C11-C13-C14-S15 75°; C13-C14-S15-N16 175°; C14-S15-N16-H29 -112° | 0.09 |
| 3 | H19-N1-C2-C3 44°; C10-C11-S12-H25 65°; C11-C13-C14-S15 156°; C13-C14-S15-N16 95°; C14-S15-N16-H29 154°; hydrogen bond N16-H···N1 2.11 Å | 0.70 |
| 4 | H19-N1-C2-C3 53°; C10-C11-S12-H25 179°; C11-C13-C14-S15 152°; C13-C14-S15-N16 -178°; C14-S15-N16-H29 114° | 1.48 |
| 5 | H19-N1-C2-C3 152°; C10-C11-S12-H25 -49°; C11-C13-C14-S15 62°; C13-C14-S15-N16 170°; C14-S15-N16-H29 -113°; hydrogen bond N1-H···N4 2.22 Å | 1.65 |